**Bonds broken and formed (computed, isolated molecules, 298.15 K, bond dissociation enthalpies in kJ/mol, machine-learned potential, ±2 kJ/mol)**

CS(=O)(=O)c1ccc(N)[nH]1 + CCl (chloromethane) -> CN (methylamine) + CS(=O)(=O)c1ccc(Cl)[nH]1; broken N-C in CS(=O)(=O)c1ccc(N)[nH]1 458.2, C-Cl in CCl (chloromethane) 349.7; formed N-C in CN (methylamine) 352.4, C-Cl in CS(=O)(=O)c1ccc(Cl)[nH]1 422.6; ΔH 807.9 - 775.0 = 32.9 kJ/mol

OCC(Br)c1ccc(F)cc1 + C (methane) -> COCC(Br)c1ccc(F)cc1 + [H][H] (hydrogen); broken O-H in OCC(Br)c1ccc(F)cc1 449.2, C-H in C (methane) 438.0; formed O-C in COCC(Br)c1ccc(F)cc1 351.8, H-H in [H][H] (hydrogen) 435.4; ΔH 887.2 - 787.2 = 100.0 kJ/mol